# Geometry, calculated (isolated molecules, Å, at the energy minimum)

28
C11H13NO3
H 0.332 -3.187 3.835
O 1.078 2.405 -2.113
H 1.117 -0.923 3.592
H 0.255 2.793 -2.427
C 1.033 -2.448 2.083
C 1.178 -2.709 0.719
C -0.494 1.098 -0.928
H -3.512 3.474 -1.753
H 1.595 -1.906 -1.217
H -0.805 0.326 -0.249
H -3.555 2.316 -3.075
H 2.592 1.499 -0.202
H 1.048 -3.718 0.352
H 1.664 0.884 2.016
H 2.562 0.358 -1.526
H -4.737 2.183 -1.751
C 1.978 0.734 -0.683
C -2.779 1.540 -1.253
C 0.764 1.409 -1.237
H 0.294 -4.269 2.579
N 0.778 -3.486 2.984
O -3.094 0.668 -0.491
C 1.531 -0.125 1.645
C 1.216 -1.141 2.537
C 1.492 -1.684 -0.163
O -1.491 1.849 -1.551
C 1.675 -0.376 0.282
C -3.715 2.436 -2.006
SMILES: CC(=O)O/C=C(\O)Cc1ccc(N)cc1